Reaction energies, calculated (gas phase, 298.15 K, machine-learned potential, ±1.7 kJ/mol):

reaction	type	reaction enthalpy (kJ/mol)	Gibbs energy of reaction (kJ/mol)	log10 K
FC=CP + hydrogen, [H][H] → FCCP	hydrogenation of the C=C bond	-124	-87	15.3
FC=CP + water, O → OC(P)CF	addition of water to the C=C bond	-33	15	-2.7
FC=CP + hydrogen chloride, Cl → FC(Cl)CP	addition of hydrogen chloride to the C=C bond	-68	-23	4.0
FC=CP + 1,3-butadiene, C=CC=C → FC1CC=CCC1P	Diels-Alder reaction with 1,3-butadiene	-174	-112	19.5
FC=CP + hydrogen bromide, Br → FC(Br)CP	addition of hydrogen bromide to the C=C bond	-71	-26	4.5
FC=CP + water, O → OC(F)CP	addition of water to the C=C bond	-80	-32	5.6
FC=CP + hydrogen bromide, Br → FCC(P)Br	addition of hydrogen bromide to the C=C bond	-59	-14	2.4
FC=CP + bromine, BrBr → FC(Br)C(P)Br	addition of bromine to the C=C bond	-103	-54	9.5